Geometry (computed, gas phase, Å, at the energy minimum):

C1CC[C@@H]2CCCNCC[C@H]2CC1, C12H23N:

36
C12H23N
H 2.302 0.780 -1.111
C 2.479 2.161 0.535
H 0.703 2.813 -0.486
C -2.510 -0.990 0.371
H -2.501 1.031 1.091
H 2.471 -1.261 0.606
H -2.013 -1.925 0.625
H 0.141 -1.389 0.994
H 3.716 0.545 -0.110
C -0.537 -2.336 -1.377
H 0.305 -0.407 -1.852
H 1.456 -1.606 -1.309
H -2.578 -2.803 -1.822
C -1.929 -1.914 -1.840
C 1.048 2.677 0.544
H -0.138 -2.993 -2.153
H -0.827 2.419 1.526
H -1.678 -0.105 2.147
C 0.037 1.796 1.281
H 2.852 2.132 1.564
C -1.830 0.167 1.097
C 1.929 -0.319 0.718
N -2.464 -0.799 -1.076
C 0.459 -1.201 -1.117
H -3.538 -1.092 0.730
C 0.476 -0.599 0.311
H 3.109 2.874 -0.003
C -0.495 0.601 0.480
H -1.866 -1.586 -2.880
H 1.047 3.669 1.001
C 2.649 0.775 -0.074
H 1.977 -0.073 1.782
H -0.607 -2.957 -0.480
H 0.449 1.470 2.241
H -0.727 0.975 -0.520
H -3.367 -0.532 -1.435

Rotational constants (GHz): 1.346, 0.558, 0.453

O=C(c1ccc([N+](=O)[O-])cc1)C1CC1, C10H9NO3:

23
C10H9NO3
H -0.440 -2.710 1.771
O -2.585 -3.716 1.988
C -0.369 0.147 -0.078
H 3.606 1.370 -2.091
H -3.664 -0.702 -0.178
C -1.728 0.231 -0.388
H 2.162 2.497 -2.237
H 2.359 0.026 -0.415
O 0.041 2.300 -0.933
H -2.073 1.067 -0.978
C 0.526 1.243 -0.575
C -0.775 -1.886 1.162
C 1.991 1.019 -0.617
H 2.316 3.057 0.163
C 0.100 -0.914 0.695
C 2.857 2.187 -0.176
C 2.764 1.849 -1.618
H 3.762 1.945 0.358
N -3.046 -2.811 1.308
C -2.612 -0.739 0.055
C -2.114 -1.781 0.826
H 1.145 -0.981 0.959
O -4.222 -2.698 0.999

Rotational constants (GHz): 2.379, 0.302, 0.274

CS(=O)(=O)C[C@@H](CC=O)c1ccncc1, C10H13NO3S:

28
C10H13NO3S
H -2.469 -0.047 3.858
H 0.317 -1.930 -0.067
C -0.047 1.928 -1.955
C -0.276 -1.166 -0.569
H -0.851 2.188 -0.046
H -0.705 2.450 -2.665
H 1.135 0.429 -0.253
C 1.611 -1.276 -2.648
H 1.905 -0.250 -2.444
H -1.727 1.020 -1.018
N -0.478 0.303 4.232
C 0.079 0.236 -0.058
C 0.721 0.484 3.676
O -0.450 -2.852 -2.519
H -1.329 -1.396 -0.391
H 2.170 -1.994 -2.054
H 1.723 -1.498 -3.707
H -2.253 -0.099 1.404
C -0.727 1.349 -0.739
C -1.376 0.066 2.015
O 1.147 1.893 -2.135
S -0.108 -1.476 -2.314
O -0.829 -0.455 -3.024
C -0.119 0.253 1.440
H 1.947 0.625 1.918
C 0.948 0.466 2.304
H 1.542 0.652 4.361
C -1.500 0.098 3.397

Rotational constants (GHz): 0.990, 0.316, 0.283

C/C(C#N)=C/S, C4H5NS:

11
C4H5NS
N 1.308 1.433 -1.768
S 1.001 1.457 2.002
C -0.867 -1.149 -0.668
H -1.363 -1.687 0.137
C 0.074 0.220 1.210
H 1.522 2.001 0.893
C 0.708 0.766 -1.032
H -0.482 -0.395 1.906
H -1.624 -0.754 -1.343
H -0.255 -1.852 -1.232
C -0.023 -0.041 -0.106

Rotational constants (GHz): 4.118, 2.170, 1.434

CC(=O)O/C=C/C(=O)O, C5H6O4:

15
C5H6O4
C -1.584 -0.978 -0.269
H -0.382 1.183 -0.341
H -1.872 -2.729 0.894
O 1.362 2.884 -0.154
C -2.006 -2.405 -0.136
C 1.552 0.589 0.353
O -2.260 -0.059 -0.627
H -1.376 -3.031 -0.764
H -3.045 -2.500 -0.429
C 2.190 1.907 0.279
C 0.278 0.404 0.007
O 3.340 2.117 0.570
O -0.261 -0.848 0.087
H 1.891 3.690 -0.165
H 2.173 -0.223 0.696

Rotational constants (GHz): 5.405, 0.669, 0.597

CC(=O)O/C=C\C(=O)O, C5H6O4:

15
C5H6O4
H 0.192 2.852 0.475
O -2.322 -0.927 1.099
C 1.636 1.598 -0.584
H -0.894 -2.636 -1.059
O 2.029 0.550 -1.028
C 0.391 1.841 0.158
C -1.348 -1.266 0.491
H -0.060 -2.947 0.453
O -0.350 -0.396 0.116
C -0.509 0.905 0.468
H -1.799 -3.327 0.316
H 3.128 2.519 -1.218
O 2.332 2.751 -0.724
C -1.012 -2.643 0.022
H -1.414 1.126 1.015

Rotational constants (GHz): 4.479, 0.797, 0.680